**Bonds broken and formed, computed (isolated molecules, 298.15 K, bond dissociation enthalpies in kcal/mol, from a machine-learned potential, ±0.5 kcal/mol)**

C#CCCCCCC(C)(C)C + Br (hydrogen bromide) → CC(C)(C)CCCCCBr + C#C (acetylene)
Broken: C-C in C#CCCCCCC(C)(C)C 125.2, Br-H in Br (hydrogen bromide) 87.2
Formed: C-Br in CC(C)(C)CCCCCBr 71.4, C-H in C#C (acetylene) 133.2
ΔH = 212.4 - 204.6 = 7.8 kcal/mol